Calculated proton affinities (gas phase, 298.15 K, ±1.9 kJ/mol)

N#CC(CF)C(N)=O

ion formed: atom | proton affinity (kJ/mol)
- N#CC(CF)C(N)=[OH+]: O | 823
- [NH+]#CC(CF)C(N)=O: N | 772

N#CC(CF)CCl

- [NH+]#CC(CF)CCl: N | 775

N#CC(CN)CBr

- N#CC(C[NH3+])CBr: N | 886
- [NH+]#CC(CN)CBr: N | 806

N#CC(CS)B(O)O

- [NH+]#CC(CS)B(O)O: N | 813
- N#CC(C[SH2+])B(O)O: S | 785
- N#CC(CS)B(O)[OH2+]: O | 736